Deprotonation enthalpies, computed (isolated molecules, 298.15 K, machine-learned potential, ±0.02 eV)

**[N-]=[N+]=CC1CC(N)CO1**

ion formed: atom | deprotonation enthalpy (eV)
[N-]=[N+]=CC1CC([NH-])CO1: N | 16.565

**COC1CCCC(N)N1**

COC1CCCC(N)[N-]1: N | 16.421
COC1CCCC([NH-])N1: N | 16.868